Electron affinities of radicals (computed, gas phase, 298.15 K, machine-learned potential, ±0.02 eV):

radical	anion	electron affinity (eV)
CS(=O)(=O)[C](O)C(=O)OCCO	CS(=O)(=O)[C-](O)C(=O)OCCO	2.703
CS(=O)(=O)C(O)C(=O)OCC[O]	CS(=O)(=O)C(O)C(=O)OCC[O-]	2.911
[CH2]S(=O)(=O)C(O)C(=O)OCCO	[CH2-]S(=O)(=O)C(O)C(=O)OCCO	3.025